**Conformers (computed, isolated molecules, atoms numbered as in the SMILES, hydrogens last, machine-learned potential, ±0.1 kcal/mol)**

CCOc1ccccc1Sc1cc(/C=N/O)nnn1:

| conformer | shape | ΔE (kcal/mol) |
| --- | --- | --- |
| 1 | C1-C2-O3-C4 175°; C2-O3-C4-C5 6°; C8-C9-S10-C11 -121°; C9-S10-C11-C12 6°; C12-C13-C14-N15 -5° | 0.00 |
| 2 | C1-C2-O3-C4 178°; C2-O3-C4-C5 3°; C8-C9-S10-C11 -119°; C9-S10-C11-C12 7°; C12-C13-C14-N15 -3° | 0.03 |
| 3 | C1-C2-O3-C4 167°; C2-O3-C4-C5 19°; C8-C9-S10-C11 -123°; C9-S10-C11-C12 -169°; C12-C13-C14-N15 1° | 0.56 |
| 4 | C1-C2-O3-C4 -172°; C2-O3-C4-C5 -95°; C8-C9-S10-C11 -120°; C9-S10-C11-C12 7°; C12-C13-C14-N15 1° | 2.38 |

CCOc1ccccc1Sc1cc(/C=N\O)nnn1:

| conformer | shape | ΔE (kcal/mol) |
| --- | --- | --- |
| 1 | C1-C2-O3-C4 -173°; C2-O3-C4-C5 -9°; C8-C9-S10-C11 122°; C9-S10-C11-C12 -7°; C12-C13-C14-N15 11° | 0.00 |
| 2 | C1-C2-O3-C4 169°; C2-O3-C4-C5 17°; C8-C9-S10-C11 -122°; C9-S10-C11-C12 -171°; C12-C13-C14-N15 0° | 0.78 |
| 3 | C1-C2-O3-C4 -168°; C2-O3-C4-C5 -18°; C8-C9-S10-C11 122°; C9-S10-C11-C12 173°; C12-C13-C14-N15 5° | 0.79 |
| 4 | C1-C2-O3-C4 83°; C2-O3-C4-C5 -4°; C8-C9-S10-C11 118°; C9-S10-C11-C12 172°; C12-C13-C14-N15 1° | 2.54 |

N#CCCC(=O)CO:

| conformer | shape | ΔE (kcal/mol) |
| --- | --- | --- |
| 1 | C2-C3-C4-C5 179°; C3-C4-C5-O6 -2°; C4-C5-C7-O8 179°; C5-C7-O8-H15 1°; hydrogen bond O8-H···O6 2.04 Å | 0.00 |
| 2 | C2-C3-C4-C5 -71°; C3-C4-C5-O6 -21°; C4-C5-C7-O8 173°; C5-C7-O8-H15 8°; hydrogen bond O8-H···O6 2.06 Å | 0.51 |
| 3 | C2-C3-C4-C5 -61°; C3-C4-C5-O6 -76°; C4-C5-C7-O8 -10°; C5-C7-O8-H15 -79° | 2.42 |
| 4 | C2-C3-C4-C5 66°; C3-C4-C5-O6 -88°; C4-C5-C7-O8 -175°; C5-C7-O8-H15 -3°; hydrogen bond O8-H···O6 2.04 Å | 3.56 |

N#CC(=S)CC(F)F:

| conformer | shape | ΔE (kcal/mol) |
| --- | --- | --- |
| 1 | C2-C3-C5-C6 -60°; C3-C5-C6-F7 -179° | 0.00 |
| 2 | C2-C3-C5-C6 -94°; C3-C5-C6-F7 62° | 0.44 |